# Conformers, calculated (gas phase, atoms numbered as in the SMILES, hydrogens last, machine-learned potential, ±0.1 kcal/mol)

## C=C[C@H](Cl)N/C=C/CF

conformer,shape,energy above the lowest (kcal/mol)
1,C1-C2-C3-Cl4 140°; C2-C3-N5-C6 -169°; C3-N5-C6-C7 7°; C6-C7-C8-F9 -110°,0.00
2,C1-C2-C3-Cl4 138°; C2-C3-N5-C6 -168°; C3-N5-C6-C7 -152°; C6-C7-C8-F9 112°,0.14
3,C1-C2-C3-Cl4 2°; C2-C3-N5-C6 -168°; C3-N5-C6-C7 -151°; C6-C7-C8-F9 111°,0.65
4,C1-C2-C3-Cl4 -3°; C2-C3-N5-C6 58°; C3-N5-C6-C7 153°; C6-C7-C8-F9 -111°,1.12
5,C1-C2-C3-Cl4 143°; C2-C3-N5-C6 64°; C3-N5-C6-C7 156°; C6-C7-C8-F9 -112°,1.21

## C=C[C@H](Cl)N/C=C\CF

conformer,shape,energy above the lowest (kcal/mol)
1,C1-C2-C3-Cl4 2°; C2-C3-N5-C6 -166°; C3-N5-C6-C7 -147°; C6-C7-C8-F9 -59°,0.00
2,C1-C2-C3-Cl4 2°; C2-C3-N5-C6 -168°; C3-N5-C6-C7 -157°; C6-C7-C8-F9 21°,0.03
3,C1-C2-C3-Cl4 -111°; C2-C3-N5-C6 -170°; C3-N5-C6-C7 -149°; C6-C7-C8-F9 -52°,0.08
4,C1-C2-C3-Cl4 -113°; C2-C3-N5-C6 58°; C3-N5-C6-C7 172°; C6-C7-C8-F9 -52°,1.10